Bonds broken and formed (computed, isolated molecules, 298.15 K, bond dissociation enthalpies in kcal/mol, from a machine-learned potential, ±0.5 kcal/mol)

CC(C)CC#CC(F)F + N → NC(F)F + C#CCC(C)C
Broken: C-C in CC(C)CC#CC(F)F 123.3, N-H in N 107.2
Formed: C-N in NC(F)F 100.1, C-H in C#CCC(C)C 133.2
ΔH = 230.5 - 233.3 = -2.8 kcal/mol

CC(C[N+](=O)[O-])C(=O)O + F → O=C(O)F + CCC[N+](=O)[O-]
Broken: C-C in CC(C[N+](=O)[O-])C(=O)O 90.0, F-H in F 136.3
Formed: C-F in O=C(O)F 121.6, C-H in CCC[N+](=O)[O-] 99.2
ΔH = 226.3 - 220.8 = 5.5 kcal/mol